Computed conformers (isolated molecules, atoms numbered as in the SMILES, hydrogens last, ±0.4 kJ/mol)

CCC(=O)/C=C\[C@@H](O)[S@](C)=O

{"conformer": "1", "shape": "C1-C2-C3-O4 0°; C2-C3-C5-C6 -166°; C5-C6-C7-O8 159°; C6-C7-O8-H20 159°; C6-C7-S9-C10 -50°; hydrogen bond O8-H···O11 1.99 Å", "relative_energy_kj_per_mol": 0.00}
{"conformer": "2", "shape": "C1-C2-C3-O4 99°; C2-C3-C5-C6 -170°; C5-C6-C7-O8 160°; C6-C7-O8-H20 158°; C6-C7-S9-C10 -49°; hydrogen bond O8-H···O11 1.98 Å", "relative_energy_kj_per_mol": 4.71}
{"conformer": "3", "shape": "C1-C2-C3-O4 -13°; C2-C3-C5-C6 -143°; C5-C6-C7-O8 -55°; C6-C7-O8-H20 41°; C6-C7-S9-C10 65°; hydrogen bond O8-H···O4 1.74 Å", "relative_energy_kj_per_mol": 6.05}

COC[C@@H](O)[C@@H](O)CCC(C)=O

{"conformer": "1", "shape": "C1-O2-C3-C4 -176°; O2-C3-C4-O5 55°; C3-C4-O5-H19 -43°; C3-C4-C6-O7 61°; C4-C6-O7-H21 -162°; hydrogen bond O5-H···O2 2.18 Å; hydrogen bond O7-H···O12 2.07 Å", "relative_energy_kj_per_mol": 0.00}
{"conformer": "2", "shape": "C1-O2-C3-C4 104°; O2-C3-C4-O5 -70°; C3-C4-O5-H19 99°; C3-C4-C6-O7 -74°; C4-C6-O7-H21 56°; hydrogen bond O5-H···O7 2.12 Å; hydrogen bond O7-H···O2 1.99 Å", "relative_energy_kj_per_mol": 3.70}
{"conformer": "3", "shape": "C1-O2-C3-C4 -179°; O2-C3-C4-O5 159°; C3-C4-O5-H19 85°; C3-C4-C6-O7 -71°; C4-C6-O7-H21 105°; hydrogen bond O5-H···O7 2.10 Å; hydrogen bond O7-H···O12 1.92 Å", "relative_energy_kj_per_mol": 3.89}
{"conformer": "4", "shape": "C1-O2-C3-C4 -76°; O2-C3-C4-O5 79°; C3-C4-O5-H19 171°; C3-C4-C6-O7 -174°; C4-C6-O7-H21 136°; hydrogen bond O5-H···O7 2.12 Å; hydrogen bond O7-H···O12 1.88 Å", "relative_energy_kj_per_mol": 9.34}
{"conformer": "5", "shape": "C1-O2-C3-C4 81°; O2-C3-C4-O5 58°; C3-C4-O5-H19 -43°; C3-C4-C6-O7 180°; C4-C6-O7-H21 55°", "relative_energy_kj_per_mol": 10.57}

COC(=O)c1cc(C(N)=O)c(N(CC=O)C(C)=O)nc1S(C)(=O)=O

{"conformer": "1", "shape": "C1-O2-C3-O4 -10°; O2-C3-C5-C6 128°; C6-C7-C8-N9 143°; C7-C8-N9-H29 -176°; C7-C11-N12-C13 137°; hydrogen bond N9-H···O15 1.91 Å", "relative_energy_kj_per_mol": 0.00}
{"conformer": "2", "shape": "C1-O2-C3-O4 10°; O2-C3-C5-C6 -120°; C6-C7-C8-N9 142°; C7-C8-N9-H29 -5°; C7-C11-N12-C13 139°; hydrogen bond N9-H···O15 1.94 Å", "relative_energy_kj_per_mol": 6.43}
{"conformer": "3", "shape": "C1-O2-C3-O4 -11°; O2-C3-C5-C6 136°; C6-C7-C8-N9 -46°; C7-C8-N9-H29 -173°; C7-C11-N12-C13 147°", "relative_energy_kj_per_mol": 15.07}
{"conformer": "4", "shape": "C1-O2-C3-O4 9°; O2-C3-C5-C6 -126°; C6-C7-C8-N9 -154°; C7-C8-N9-H29 -14°; C7-C11-N12-C13 66°; hydrogen bond N9-H···O15 2.17 Å", "relative_energy_kj_per_mol": 15.82}
{"conformer": "5", "shape": "C1-O2-C3-O4 3°; O2-C3-C5-C6 -53°; C6-C7-C8-N9 -131°; C7-C8-N9-H29 176°; C7-C11-N12-C13 139°; hydrogen bond N9-H···O18 1.85 Å", "relative_energy_kj_per_mol": 18.63}

C=C[C@@H](C)O/C=C\c1ccc(N)cc1

{"conformer": "1", "shape": "C1-C2-C3-C4 -113°; C2-C3-O5-C6 76°; C3-O5-C6-C7 -173°; C6-C7-C8-C9 1°; C10-C11-N12-H26 -27°", "relative_energy_kj_per_mol": 0.00}
{"conformer": "2", "shape": "C1-C2-C3-C4 118°; C2-C3-O5-C6 68°; C3-O5-C6-C7 -178°; C6-C7-C8-C9 179°; C10-C11-N12-H26 156°", "relative_energy_kj_per_mol": 0.49}
{"conformer": "3", "shape": "C1-C2-C3-C4 -126°; C2-C3-O5-C6 159°; C3-O5-C6-C7 165°; C6-C7-C8-C9 -180°; C10-C11-N12-H26 -156°", "relative_energy_kj_per_mol": 3.15}
{"conformer": "4", "shape": "C1-C2-C3-C4 113°; C2-C3-O5-C6 164°; C3-O5-C6-C7 165°; C6-C7-C8-C9 6°; C10-C11-N12-H26 -27°", "relative_energy_kj_per_mol": 5.02}

CO[C@@]12C[C@@H](C(C)=O)CO[C@H]1CCC[C@@H]2C

{"conformer": "1", "shape": "C1-O2-C3-C4 73°; C4-C5-C6-C7 130°; O2 on C3 axial; C15 on C3 equatorial; C6 on C5 axial; C12 on C11 equatorial; O2 on C3 axial; C4 on C3 equatorial; O10 on C11 equatorial; C16 on C15 axial", "relative_energy_kj_per_mol": 0.00}
{"conformer": "2", "shape": "C1-O2-C3-C4 78°; C4-C5-C6-C7 -49°; O2 on C3 axial; C15 on C3 equatorial; C6 on C5 axial; C12 on C11 equatorial; O2 on C3 axial; C4 on C3 equatorial; O10 on C11 equatorial; C16 on C15 axial", "relative_energy_kj_per_mol": 19.45}
{"conformer": "3", "shape": "C1-O2-C3-C4 72°; C4-C5-C6-C7 130°", "relative_energy_kj_per_mol": 24.33}
{"conformer": "4", "shape": "C1-O2-C3-C4 71°; C4-C5-C6-C7 173°", "relative_energy_kj_per_mol": 28.54}
{"conformer": "5", "shape": "C1-O2-C3-C4 71°; C4-C5-C6-C7 176°", "relative_energy_kj_per_mol": 28.55}

CO[C@@]12C[C@H](C(C)=O)CO[C@@H]1CCC[C@@H]2C

{"conformer": "1", "shape": "C1-O2-C3-C4 -160°; C4-C5-C6-C7 84°; O2 on C3 axial; C15 on C3 equatorial; C6 on C5 equatorial; C12 on C11 axial; O2 on C3 equatorial; C4 on C3 axial; O10 on C11 equatorial; C16 on C15 equatorial", "relative_energy_kj_per_mol": 0.00}
{"conformer": "2", "shape": "C1-O2-C3-C4 -161°; C4-C5-C6-C7 147°; O2 on C3 axial; C15 on C3 equatorial; C6 on C5 equatorial; C12 on C11 axial; O2 on C3 equatorial; C4 on C3 axial; O10 on C11 equatorial; C16 on C15 equatorial", "relative_energy_kj_per_mol": 0.12}
{"conformer": "3", "shape": "C1-O2-C3-C4 -161°; C4-C5-C6-C7 67°; O2 on C3 axial; C15 on C3 equatorial; C6 on C5 equatorial; C12 on C11 axial; O2 on C3 equatorial; C4 on C3 axial; O10 on C11 equatorial; C16 on C15 equatorial", "relative_energy_kj_per_mol": 0.60}
{"conformer": "4", "shape": "C1-O2-C3-C4 33°; C4-C5-C6-C7 160°; O2 on C3 axial; C15 on C3 equatorial; C6 on C5 equatorial; C12 on C11 axial; O2 on C3 equatorial; C4 on C3 axial; O10 on C11 equatorial; C16 on C15 equatorial", "relative_energy_kj_per_mol": 19.65}
{"conformer": "5", "shape": "C1-O2-C3-C4 35°; C4-C5-C6-C7 86°; O2 on C3 axial; C15 on C3 equatorial; C6 on C5 equatorial; C12 on C11 axial; O2 on C3 equatorial; C4 on C3 axial; O10 on C11 equatorial; C16 on C15 equatorial", "relative_energy_kj_per_mol": 20.92}